Calculated bond dissociation enthalpy by substituent (isolated molecules, 298.15 K, from a machine-learned potential, ±0.6 kcal/mol)

substituent: molecule, product, bond dissociation enthalpy (kcal/mol)
vinyl: C=CC(F)NC(=O)c1ccccc1, C=C[CH]F + [NH]C(=O)c1ccccc1, 83.9
ethynyl: C#CC(F)NC(=O)c1ccccc1, C#C[CH]F + [NH]C(=O)c1ccccc1, 87.0
phenyl: O=C(NC(F)c1ccccc1)c1ccccc1, [NH]C(=O)c1ccccc1 + F[CH]c1ccccc1, 87.5
formyl: O=CC(F)NC(=O)c1ccccc1, O=C[CH]F + [NH]C(=O)c1ccccc1, 88.7
cyano: N#CC(F)NC(=O)c1ccccc1, N#C[CH]F + [NH]C(=O)c1ccccc1, 89.9
acetyl: CC(=O)C(F)NC(=O)c1ccccc1, CC(=O)[CH]F + [NH]C(=O)c1ccccc1, 90.4
carboxy: O=C(NC(F)C(=O)O)c1ccccc1, [NH]C(=O)c1ccccc1 + O=C(O)[CH]F, 91.8
methoxycarbonyl: COC(=O)C(F)NC(=O)c1ccccc1, COC(=O)[CH]F + [NH]C(=O)c1ccccc1, 92.7
methylthio: CSC(F)NC(=O)c1ccccc1, CS[CH]F + [NH]C(=O)c1ccccc1, 93.8
carbamoyl: NC(=O)C(F)NC(=O)c1ccccc1, NC(=O)[CH]F + [NH]C(=O)c1ccccc1, 94.0
mercapto: O=C(NC(F)S)c1ccccc1, [NH]C(=O)c1ccccc1 + F[CH]S, 94.3
dimethylamino: CN(C)C(F)NC(=O)c1ccccc1, CN(C)[CH]F + [NH]C(=O)c1ccccc1, 95.6
nitro: O=C(NC(F)[N+](=O)[O-])c1ccccc1, [NH]C(=O)c1ccccc1 + O=[N+]([O-])[CH]F, 97.4
chloro: O=C(NC(F)Cl)c1ccccc1, [NH]C(=O)c1ccccc1 + F[CH]Cl, 97.4
amino: NC(F)NC(=O)c1ccccc1, N[CH]F + [NH]C(=O)c1ccccc1, 97.6
bromo: O=C(NC(F)Br)c1ccccc1, [NH]C(=O)c1ccccc1 + F[CH]Br, 97.9
cyclopropyl: O=C(NC(F)C1CC1)c1ccccc1, [NH]C(=O)c1ccccc1 + F[CH]C1CC1, 98.0
methyl: CC(F)NC(=O)c1ccccc1, C[CH]F + [NH]C(=O)c1ccccc1, 98.9
H: O=C(NCF)c1ccccc1, [NH]C(=O)c1ccccc1 + [CH2]F, 99.1
acetamido: CC(=O)NC(F)NC(=O)c1ccccc1, CC(=O)N[CH]F + [NH]C(=O)c1ccccc1, 99.2
isopropyl: CC(C)C(F)NC(=O)c1ccccc1, CC(C)[CH]F + [NH]C(=O)c1ccccc1, 99.6
ethyl: CCC(F)NC(=O)c1ccccc1, CC[CH]F + [NH]C(=O)c1ccccc1, 99.6
methoxy: COC(F)NC(=O)c1ccccc1, CO[CH]F + [NH]C(=O)c1ccccc1, 99.9
hydroxymethyl: O=C(NC(F)CO)c1ccccc1, [NH]C(=O)c1ccccc1 + OC[CH]F, 99.9
tert-butyl: CC(C)(C)C(F)NC(=O)c1ccccc1, CC(C)(C)[CH]F + [NH]C(=O)c1ccccc1, 99.9
trifluoromethyl: O=C(NC(F)C(F)(F)F)c1ccccc1, [NH]C(=O)c1ccccc1 + F[CH]C(F)(F)F, 100.3
methylsulfonyl: CS(=O)(=O)C(F)NC(=O)c1ccccc1, CS(=O)(=O)[CH]F + [NH]C(=O)c1ccccc1, 101.0
hydroxy: O=C(NC(O)F)c1ccccc1, [NH]C(=O)c1ccccc1 + O[CH]F, 101.0
benzyl: O=C(NC(F)Cc1ccccc1)c1ccccc1, [NH]C(=O)c1ccccc1 + F[CH]Cc1ccccc1, 101.3
acetoxy: CC(=O)OC(F)NC(=O)c1ccccc1, CC(=O)O[CH]F + [NH]C(=O)c1ccccc1, 101.8
aminomethyl: NCC(F)NC(=O)c1ccccc1, NC[CH]F + [NH]C(=O)c1ccccc1, 102.2
fluoro: O=C(NC(F)F)c1ccccc1, [NH]C(=O)c1ccccc1 + F[CH]F, 102.6

cyclopropyl: CS(=O)(=O)CC(=O)Nc1cccc(C2CC2)c1, [CH2]S(C)(=O)=O + O=[C]Nc1cccc(C2CC2)c1, 90.9
aminomethyl: CS(=O)(=O)CC(=O)Nc1cccc(CN)c1, [CH2]S(C)(=O)=O + NCc1cccc(N[C]=O)c1, 90.9
dimethylamino: CN(C)c1cccc(NC(=O)CS(C)(=O)=O)c1, CN(C)c1cccc(N[C]=O)c1 + [CH2]S(C)(=O)=O, 91.0
methoxycarbonyl: COC(=O)c1cccc(NC(=O)CS(C)(=O)=O)c1, COC(=O)c1cccc(N[C]=O)c1 + [CH2]S(C)(=O)=O, 91.0
acetamido: CC(=O)Nc1cccc(NC(=O)CS(C)(=O)=O)c1, CC(=O)Nc1cccc(N[C]=O)c1 + [CH2]S(C)(=O)=O, 91.0
hydroxymethyl: CS(=O)(=O)CC(=O)Nc1cccc(CO)c1, [CH2]S(C)(=O)=O + O=[C]Nc1cccc(CO)c1, 91.1
carboxy: CS(=O)(=O)CC(=O)Nc1cccc(C(=O)O)c1, [CH2]S(C)(=O)=O + O=[C]Nc1cccc(C(=O)O)c1, 91.1
amino: CS(=O)(=O)CC(=O)Nc1cccc(N)c1, [CH2]S(C)(=O)=O + Nc1cccc(N[C]=O)c1, 91.1
formyl: CS(=O)(=O)CC(=O)Nc1cccc(C=O)c1, [CH2]S(C)(=O)=O + O=[C]Nc1cccc(C=O)c1, 91.1
methyl: Cc1cccc(NC(=O)CS(C)(=O)=O)c1, Cc1cccc(N[C]=O)c1 + [CH2]S(C)(=O)=O, 91.2
acetyl: CC(=O)c1cccc(NC(=O)CS(C)(=O)=O)c1, CC(=O)c1cccc(N[C]=O)c1 + [CH2]S(C)(=O)=O, 91.2
methylsulfonyl: CS(=O)(=O)CC(=O)Nc1cccc(S(C)(=O)=O)c1, [CH2]S(C)(=O)=O + CS(=O)(=O)c1cccc(N[C]=O)c1, 91.2
ethyl: CCc1cccc(NC(=O)CS(C)(=O)=O)c1, CCc1cccc(N[C]=O)c1 + [CH2]S(C)(=O)=O, 91.2
methoxy: COc1cccc(NC(=O)CS(C)(=O)=O)c1, COc1cccc(N[C]=O)c1 + [CH2]S(C)(=O)=O, 91.2
isopropyl: CC(C)c1cccc(NC(=O)CS(C)(=O)=O)c1, CC(C)c1cccc(N[C]=O)c1 + [CH2]S(C)(=O)=O, 91.2
tert-butyl: CC(C)(C)c1cccc(NC(=O)CS(C)(=O)=O)c1, CC(C)(C)c1cccc(N[C]=O)c1 + [CH2]S(C)(=O)=O, 91.2
H: CS(=O)(=O)CC(=O)Nc1ccccc1, [CH2]S(C)(=O)=O + O=[C]Nc1ccccc1, 91.2
methylthio: CSc1cccc(NC(=O)CS(C)(=O)=O)c1, CSc1cccc(N[C]=O)c1 + [CH2]S(C)(=O)=O, 91.3
ethynyl: C#Cc1cccc(NC(=O)CS(C)(=O)=O)c1, C#Cc1cccc(N[C]=O)c1 + [CH2]S(C)(=O)=O, 91.3
vinyl: C=Cc1cccc(NC(=O)CS(C)(=O)=O)c1, C=Cc1cccc(N[C]=O)c1 + [CH2]S(C)(=O)=O, 91.3
hydroxy: CS(=O)(=O)CC(=O)Nc1cccc(O)c1, [CH2]S(C)(=O)=O + O=[C]Nc1cccc(O)c1, 91.3
carbamoyl: CS(=O)(=O)CC(=O)Nc1cccc(C(N)=O)c1, [CH2]S(C)(=O)=O + NC(=O)c1cccc(N[C]=O)c1, 91.4
nitro: CS(=O)(=O)CC(=O)Nc1cccc([N+](=O)[O-])c1, [CH2]S(C)(=O)=O + O=[C]Nc1cccc([N+](=O)[O-])c1, 91.4
bromo: CS(=O)(=O)CC(=O)Nc1cccc(Br)c1, [CH2]S(C)(=O)=O + O=[C]Nc1cccc(Br)c1, 91.4
trifluoromethyl: CS(=O)(=O)CC(=O)Nc1cccc(C(F)(F)F)c1, [CH2]S(C)(=O)=O + O=[C]Nc1cccc(C(F)(F)F)c1, 91.4
mercapto: CS(=O)(=O)CC(=O)Nc1cccc(S)c1, [CH2]S(C)(=O)=O + O=[C]Nc1cccc(S)c1, 91.4
chloro: CS(=O)(=O)CC(=O)Nc1cccc(Cl)c1, [CH2]S(C)(=O)=O + O=[C]Nc1cccc(Cl)c1, 91.4
acetoxy: CC(=O)Oc1cccc(NC(=O)CS(C)(=O)=O)c1, CC(=O)Oc1cccc(N[C]=O)c1 + [CH2]S(C)(=O)=O, 91.5
fluoro: CS(=O)(=O)CC(=O)Nc1cccc(F)c1, [CH2]S(C)(=O)=O + O=[C]Nc1cccc(F)c1, 91.5
cyano: CS(=O)(=O)CC(=O)Nc1cccc(C#N)c1, [CH2]S(C)(=O)=O + N#Cc1cccc(N[C]=O)c1, 91.6

4-fluorophenyl: CN(C)CC(C#N)c1ccc(F)cc1, CN(C)C[CH]c1ccc(F)cc1 + [C]#N, 106.6
amino: CN(C)CC(N)C#N, CN(C)C[CH]N + [C]#N, 110.2
carboxy: CN(C)CC(C#N)C(=O)O, CN(C)C[CH]C(=O)O + [C]#N, 110.2
methoxy: COC(C#N)CN(C)C, CO[CH]CN(C)C + [C]#N, 113.0
2-hydroxyethyl: CN(C)CC(C#N)CCO, CN(C)C[CH]CCO + [C]#N, 116.7
H: CN(C)CCC#N, [CH2]CN(C)C + [C]#N, 120.5